Calculated conformers (isolated molecules, atoms numbered as in the SMILES, hydrogens last, ±0.004 eV)

**COC(=O)C=C=CCC1CCC1**

conformer,shape,ΔE (eV)
1,C1-O2-C3-O4 0°; O2-C3-C5-C6 1°; C6-C7-C8-C9 -3°; C7-C8-C9-C10 -175°,0.000
2,C1-O2-C3-O4 0°; O2-C3-C5-C6 -1°; C6-C7-C8-C9 -113°; C7-C8-C9-C10 170°,0.021
3,C1-O2-C3-O4 0°; O2-C3-C5-C6 -178°; C6-C7-C8-C9 -101°; C7-C8-C9-C10 59°,0.025
4,C1-O2-C3-O4 0°; O2-C3-C5-C6 178°; C6-C7-C8-C9 -117°; C7-C8-C9-C10 -66°,0.027

**C[P@](CC(C)(C)CO)[C@H]1CC[C@H](C(N)=O)C1**

conformer,shape,ΔE (eV)
1,C1-P2-C3-C4 170°; P2-C3-C4-C5 -177°; C3-C4-C7-O8 58°; C4-C7-O8-H30 -141°; C1-P2-C9-C10 -71°; hydrogen bond O8-H···O15 1.90 Å,0.000
2,C1-P2-C3-C4 92°; P2-C3-C4-C5 178°; C3-C4-C7-O8 -75°; C4-C7-O8-H30 59°; C1-P2-C9-C10 179°,0.117
3,C1-P2-C3-C4 90°; P2-C3-C4-C5 -65°; C3-C4-C7-O8 -76°; C4-C7-O8-H30 63°; C1-P2-C9-C10 -71°,0.167
4,C1-P2-C3-C4 99°; P2-C3-C4-C5 -59°; C3-C4-C7-O8 -59°; C4-C7-O8-H30 -72°; C1-P2-C9-C10 178°,0.174
5,C1-P2-C3-C4 108°; P2-C3-C4-C5 -177°; C3-C4-C7-O8 -59°; C4-C7-O8-H30 -175°; C1-P2-C9-C10 57°,0.204

**C[P@](CC(C)(C)CO)[C@H]1CC[C@@H](C(N)=O)C1**

conformer,shape,ΔE (eV)
1,C1-P2-C3-C4 158°; P2-C3-C4-C5 180°; C3-C4-C7-O8 58°; C4-C7-O8-H30 -156°; C1-P2-C9-C10 76°; hydrogen bond O8-H···O15 1.87 Å,0.000
2,C1-P2-C3-C4 107°; P2-C3-C4-C5 -175°; C3-C4-C7-O8 -56°; C4-C7-O8-H30 -67°; C1-P2-C9-C10 56°,0.106
3,C1-P2-C3-C4 169°; P2-C3-C4-C5 67°; C3-C4-C7-O8 75°; C4-C7-O8-H30 -65°; C1-P2-C9-C10 -66°,0.111
4,C1-P2-C3-C4 90°; P2-C3-C4-C5 175°; C3-C4-C7-O8 -76°; C4-C7-O8-H30 62°; C1-P2-C9-C10 -70°,0.124
5,C1-P2-C3-C4 173°; P2-C3-C4-C5 -166°; C3-C4-C7-O8 75°; C4-C7-O8-H30 -74°; C1-P2-C9-C10 -62°,0.143

**C[P@](CC(C)(C)CO)[C@@H]1CC[C@H](C(N)=O)C1**

conformer,shape,ΔE (eV)
1,C1-P2-C3-C4 90°; P2-C3-C4-C5 -62°; C3-C4-C7-O8 -76°; C4-C7-O8-H30 58°; C1-P2-C9-C10 47°,0.000
2,C1-P2-C3-C4 107°; P2-C3-C4-C5 -59°; C3-C4-C7-O8 -76°; C4-C7-O8-H30 45°; C1-P2-C9-C10 -65°,0.004
3,C1-P2-C3-C4 110°; P2-C3-C4-C5 65°; C3-C4-C7-O8 -56°; C4-C7-O8-H30 -67°; C1-P2-C9-C10 180°,0.012
4,C1-P2-C3-C4 103°; P2-C3-C4-C5 -58°; C3-C4-C7-O8 57°; C4-C7-O8-H30 -177°; C1-P2-C9-C10 -65°,0.028
5,C1-P2-C3-C4 141°; P2-C3-C4-C5 -174°; C3-C4-C7-O8 61°; C4-C7-O8-H30 72°; C1-P2-C9-C10 180°; hydrogen bond N14-H···O8 2.19 Å,0.046

**C[P@](CC(C)(C)CO)[C@@H]1CC[C@@H](C(N)=O)C1**

conformer,shape,ΔE (eV)
1,C1-P2-C3-C4 123°; P2-C3-C4-C5 -61°; C3-C4-C7-O8 59°; C4-C7-O8-H30 68°; C1-P2-C9-C10 -84°; hydrogen bond N14-H···O8 2.17 Å,0.000
2,C1-P2-C3-C4 94°; P2-C3-C4-C5 -62°; C3-C4-C7-O8 -76°; C4-C7-O8-H30 59°; C1-P2-C9-C10 -63°,0.047
3,C1-P2-C3-C4 95°; P2-C3-C4-C5 -62°; C3-C4-C7-O8 -77°; C4-C7-O8-H30 59°; C1-P2-C9-C10 -65°,0.058
4,C1-P2-C3-C4 93°; P2-C3-C4-C5 -64°; C3-C4-C7-O8 -76°; C4-C7-O8-H30 60°; C1-P2-C9-C10 48°,0.110
5,C1-P2-C3-C4 100°; P2-C3-C4-C5 63°; C3-C4-C7-O8 -59°; C4-C7-O8-H30 -71°; C1-P2-C9-C10 -69°,0.123

**CC(C)c1cccc(NC(=O)CN)c1**

conformer,shape,ΔE (eV)
1,C1-C2-C4-C5 122°; C7-C8-N9-C10 179°; C8-N9-C10-O11 0°; N9-C10-C12-N13 -13°; C10-C12-N13-H28 -90°; hydrogen bond N9-H···N13 2.10 Å,0.000
2,C1-C2-C4-C5 -63°; C7-C8-N9-C10 -3°; C8-N9-C10-O11 0°; N9-C10-C12-N13 -15°; C10-C12-N13-H28 152°; hydrogen bond N9-H···N13 2.10 Å,0.017
3,C1-C2-C4-C5 -121°; C7-C8-N9-C10 2°; C8-N9-C10-O11 -1°; N9-C10-C12-N13 14°; C10-C12-N13-H28 89°; hydrogen bond N9-H···N13 2.10 Å,0.017
4,C1-C2-C4-C5 -120°; C7-C8-N9-C10 -180°; C8-N9-C10-O11 -1°; N9-C10-C12-N13 172°; C10-C12-N13-H28 -61°,0.111
5,C1-C2-C4-C5 -62°; C7-C8-N9-C10 0°; C8-N9-C10-O11 0°; N9-C10-C12-N13 180°; C10-C12-N13-H28 57°,0.126